Calculated conformers (gas phase, atoms numbered as in the SMILES, hydrogens last, ±0.4 kJ/mol)

**NS(=O)(=O)[C@H]1CS[C@H]2C[C@H](C(=O)Oc3cnc([N+](=O)[O-])o3)[C@@H]12**

{"conformer": "1", "shape": "H23-N1-S2-O3 -21°; N1-S2-C5-C6 -178°; C9-C10-C11-O12 -115°; C10-C11-O13-C14 179°; C11-O13-C14-C15 0°; hydrogen bond N1-H···O12 2.28 Å", "energy_above_the_lowest_kj_per_mol": 0.00}
{"conformer": "2", "shape": "H23-N1-S2-O3 -22°; N1-S2-C5-C6 -177°; C9-C10-C11-O12 -119°; C10-C11-O13-C14 179°; C11-O13-C14-C15 -4°; hydrogen bond N1-H···O12 2.25 Å", "energy_above_the_lowest_kj_per_mol": 0.05}
{"conformer": "3", "shape": "H23-N1-S2-O3 -152°; N1-S2-C5-C6 -178°; C9-C10-C11-O12 -111°; C10-C11-O13-C14 -179°; C11-O13-C14-C15 -102°; hydrogen bond N1-H···O12 2.27 Å", "energy_above_the_lowest_kj_per_mol": 0.86}
{"conformer": "4", "shape": "H23-N1-S2-O3 3°; N1-S2-C5-C6 179°; C9-C10-C11-O12 -50°; C10-C11-O13-C14 153°; C11-O13-C14-C15 124°", "energy_above_the_lowest_kj_per_mol": 3.46}

**NS(=O)(=O)[C@H]1CS[C@H]2C[C@@H](C(=O)Oc3cnc([N+](=O)[O-])o3)[C@@H]12**

{"conformer": "1", "shape": "H23-N1-S2-O3 -16°; N1-S2-C5-C6 -175°; C9-C10-C11-O12 180°; C10-C11-O13-C14 177°; C11-O13-C14-C15 -91°; hydrogen bond N1-H···O12 2.05 Å", "energy_above_the_lowest_kj_per_mol": 0.00}
{"conformer": "2", "shape": "H23-N1-S2-O3 -131°; N1-S2-C5-C6 -175°; C9-C10-C11-O12 4°; C10-C11-O13-C14 -167°; C11-O13-C14-C15 -34°", "energy_above_the_lowest_kj_per_mol": 0.35}
{"conformer": "3", "shape": "H23-N1-S2-O3 -148°; N1-S2-C5-C6 -176°; C9-C10-C11-O12 -179°; C10-C11-O13-C14 177°; C11-O13-C14-C15 7°; hydrogen bond N1-H···O12 2.08 Å", "energy_above_the_lowest_kj_per_mol": 1.64}
{"conformer": "4", "shape": "H23-N1-S2-O3 -17°; N1-S2-C5-C6 -176°; C9-C10-C11-O12 -180°; C10-C11-O13-C14 177°; C11-O13-C14-C15 1°; hydrogen bond N1-H···O12 2.07 Å", "energy_above_the_lowest_kj_per_mol": 1.70}
{"conformer": "5", "shape": "H23-N1-S2-O3 -134°; N1-S2-C5-C6 68°; C9-C10-C11-O12 18°; C10-C11-O13-C14 -174°; C11-O13-C14-C15 -7°", "energy_above_the_lowest_kj_per_mol": 3.04}

**CC(=O)C[C@H]1CCC=C[C@@H]1c1ccncc1**

{"conformer": "1", "shape": "C1-C2-C4-C5 178°; C2-C4-C5-C6 164°; C9-C10-C11-C12 -24°", "energy_above_the_lowest_kj_per_mol": 0.00}
{"conformer": "2", "shape": "C1-C2-C4-C5 -172°; C2-C4-C5-C6 72°; C9-C10-C11-C12 -55°", "energy_above_the_lowest_kj_per_mol": 0.10}
{"conformer": "3", "shape": "C1-C2-C4-C5 58°; C2-C4-C5-C6 61°; C9-C10-C11-C12 -51°", "energy_above_the_lowest_kj_per_mol": 3.70}
{"conformer": "4", "shape": "C1-C2-C4-C5 144°; C2-C4-C5-C6 145°; C9-C10-C11-C12 118°", "energy_above_the_lowest_kj_per_mol": 5.15}

**CCOc1c[nH]cc1C**

{"conformer": "1", "shape": "C1-C2-O3-C4 180°; C2-O3-C4-C5 0°", "energy_above_the_lowest_kj_per_mol": 0.00}
{"conformer": "2", "shape": "C1-C2-O3-C4 -80°; C2-O3-C4-C5 -2°", "energy_above_the_lowest_kj_per_mol": 5.44}